# Calculated conformers (gas phase, atoms numbered as in the SMILES, hydrogens last, ±0.1 kcal/mol)

## O=S(=O)(c1ncn(B(O)O)n1)c1nnncc1OC(F)(F)F

conformer  shape                                                                                         energy above the lowest (kcal/mol)
1          O1-S2-C4-N5 -31°; C6-N7-B8-O9 0°; N7-B8-O9-H24 -180°; N7-B8-O10-H25 0°; O1-S2-C12-N13 119°    0.00
2          O1-S2-C4-N5 152°; C6-N7-B8-O9 180°; N7-B8-O9-H24 0°; N7-B8-O10-H25 180°; O1-S2-C12-N13 119°   1.39
3          O1-S2-C4-N5 146°; C6-N7-B8-O9 0°; N7-B8-O9-H24 179°; N7-B8-O10-H25 -180°; O1-S2-C12-N13 122°  8.28

## C=Cc1cccc(C(C)C)c1

conformer  shape                               energy above the lowest (kcal/mol)
1          C1-C2-C3-C4 4°; C6-C7-C8-C9 -115°   0.00
2          C1-C2-C3-C4 -4°; C6-C7-C8-C9 62°    0.04
3          C1-C2-C3-C4 172°; C6-C7-C8-C9 113°  0.05

## CO[C@@H](N)C(=O)NC[S@@](C)=O

conformer  shape                                                                                        energy above the lowest (kcal/mol)
1          C1-O2-C3-N4 66°; O2-C3-N4-H16 -163°; O2-C3-C5-O6 -154°; C3-C5-N7-C8 -177°; C5-N7-C8-S9 107°  0.00
2          C1-O2-C3-N4 155°; O2-C3-N4-H16 -67°; O2-C3-C5-O6 38°; C3-C5-N7-C8 -174°; C5-N7-C8-S9 106°    1.10
3          C1-O2-C3-N4 70°; O2-C3-N4-H16 71°; O2-C3-C5-O6 -170°; C3-C5-N7-C8 174°; C5-N7-C8-S9 -102°    1.17
4          C1-O2-C3-N4 167°; O2-C3-N4-H16 57°; O2-C3-C5-O6 145°; C3-C5-N7-C8 172°; C5-N7-C8-S9 -89°     1.81
5          C1-O2-C3-N4 157°; O2-C3-N4-H16 -65°; O2-C3-C5-O6 32°; C3-C5-N7-C8 176°; C5-N7-C8-S9 -94°     2.09

## N[C@@H]1CCC[C@@H](C(=O)CC(=O)O)[C@@H]1NC(=O)c1ccoc1

conformer  shape                                                                                                                                                                                         energy above the lowest (kcal/mol)
1          H22-N1-C2-C3 41°; C5-C6-C7-O8 -91°; C6-C7-C9-C10 120°; C7-C9-C10-O11 -13°; C9-C10-O12-H34 176°; N1 on C2 axial; C7 on C6 equatorial; N14 on C13 equatorial                                    0.00
2          H22-N1-C2-C3 -51°; C5-C6-C7-O8 81°; C6-C7-C9-C10 154°; C7-C9-C10-O11 -156°; C9-C10-O12-H34 -9°; hydrogen bond O12-H···O8 1.74 Å; hydrogen bond N14-H···N1 2.12 Å                              0.09
3          H22-N1-C2-C3 -180°; C5-C6-C7-O8 89°; C6-C7-C9-C10 164°; C7-C9-C10-O11 -164°; C9-C10-O12-H34 -7°; N1 on C2 axial; C7 on C6 equatorial; N14 on C13 equatorial; hydrogen bond O12-H···O8 1.74 Å  0.97
4          H22-N1-C2-C3 32°; C5-C6-C7-O8 45°; C6-C7-C9-C10 178°; C7-C9-C10-O11 93°; C9-C10-O12-H34 176°; N1 on C2 axial; C7 on C6 equatorial; N14 on C13 equatorial                                      4.24
5          H22-N1-C2-C3 25°; C5-C6-C7-O8 83°; C6-C7-C9-C10 -73°; C7-C9-C10-O11 13°; C9-C10-O12-H34 -180°; hydrogen bond N14-H···O11 2.23 Å                                                               5.36